**Computed isomers (gas phase, 298.15 K)**

**C14H11N7O2 (±4 kJ/mol)**

| isomer | ΔH relative to the lowest isomer listed (kJ/mol) |
| --- | --- |
| N[C@H](OC(=O)n1cnnc1)c1n[nH]c2c1ccc1cccnc12 | 0 |
| O=C(Nc1ccc(NC(=O)c2nn[nH]n2)nc1)c1ccccc1 | 22 |
| c1ncc2cc(NCCOc3ncc4onnc4n3)ccc2n1 | 193 |
| c1cc(OCN(c2c[nH]nn2)c2ncon2)c2cccnc2c1 | 231 |

**C10H15ClN4O3S (±1.2 kJ/mol)**

| isomer | ΔH relative to the lowest isomer listed (kJ/mol) |
| --- | --- |
| CC(=O)N[C@H]([N+](=O)[O-])[C@](C)(c1nc(Cl)ns1)C(C)C | 0 |
| CC(=O)N[C@H]([N+](=O)[O-])[C@@](C)(c1nc(Cl)ns1)C(C)C | 17 |

**C7H9NO4 (±0.9 kJ/mol)**

| isomer | ΔH relative to the lowest isomer listed (kJ/mol) |
| --- | --- |
| NC(=O)CC(=O)/C=C/CC(=O)O | 0 |
| NC(=O)CC(=O)/C=C\CC(=O)O | 1 |